# Computed reaction enthalpies from bond strengths (gas phase, 298.15 K, bond dissociation enthalpies in kcal/mol, from a machine-learned potential, ±0.5 kcal/mol)

CC(C)(C)CCBr + chlorine, ClCl → ClCBr + CC(C)(C)CCl: ΔH -18.3 kcal/mol
  broken: C-C in CC(C)(C)CCBr 89.5, Cl-Cl in chlorine, ClCl 57.8
  formed: C-Cl in ClCBr 79.5, C-Cl in CC(C)(C)CCl 86.1